**Computed reaction energies (gas phase, 298.15 K, ±0.03 eV)**

{"reaction": "CS(=O)(=O)c1cccc(C(Cl)CBr)c1 + Cl (hydrogen chloride) = CS(=O)(=O)c1cccc(CCBr)c1 + ClCl (chlorine)", "type": "reverse of the chlorination of a saturated carbon", "reaction_enthalpy_ev": 1.230, "gibbs_energy_of_reaction_ev": 1.200}